Vibrations (calculated, gas phase, harmonic):

N#CC[C@@H](N=O)c1ccc(F)cc1, C9H7FN2O

Frequencies (harmonic, cm-1): 31, 46, 74, 111, 132, 204, 239, 258, 334, 368, 404, 419, 421, 513, 526, 554, 641, 711, 723, 740, 830, 840, 847, 884, 957, 966, 978, 980, 1035, 1091, 1117, 1182, 1199, 1229, 1242, 1274, 1312, 1326, 1345, 1371, 1452, 1469, 1554, 1590, 1645, 1659, 2301, 3072, 3079, 3128, 3178, 3190, 3220, 3221
Zero-point energy: 378.1 kJ/mol
Entropy at 298.15 K (vibrations below 60 cm^-1 counted as 60): 449.0 J/(mol K)
Rotational constants (GHz): 1.248, 0.523, 0.419

N#CCC[C@@H](Br)N=O, C4H5BrN2O

Frequencies (harmonic, cm-1): 40, 74, 106, 165, 221, 276, 320, 359, 376, 566, 599, 716, 806, 841, 916, 1010, 1052, 1129, 1165, 1226, 1248, 1325, 1366, 1398, 1478, 1482, 1594, 2297, 3064, 3075, 3109, 3123, 3130
Zero-point energy: 237.2 kJ/mol
Entropy at 298.15 K (vibrations below 60 cm^-1 counted as 60): 397.1 J/(mol K)
Rotational constants (GHz): 1.694, 0.990, 0.726

N#CCC[C@@H](N=O)OC(F)(F)F, C5H5F3N2O2

Frequencies (harmonic, cm-1): 37, 40, 61, 87, 114, 163, 190, 257, 264, 362, 376, 425, 440, 467, 572, 596, 630, 690, 766, 800, 837, 888, 922, 1010, 1025, 1107, 1164, 1206, 1218, 1229, 1269, 1302, 1323, 1368, 1387, 1424, 1484, 1486, 1623, 2300, 3066, 3074, 3078, 3123, 3132
Zero-point energy: 289.4 kJ/mol
Entropy at 298.15 K (vibrations below 60 cm^-1 counted as 60): 453.8 J/(mol K)
Rotational constants (GHz): 1.198, 0.751, 0.560